Calculated positions (bohr) and forces (hartree/bohr, ±0.00018), distorted molecules. Atoms in the order of the SMILES, hydrogens last

O=C[C@@H](/C=C\CCl)c1ccccc1

Energy above the relaxed shape: 0.0198 hartree

24
positions, forces
O -5.377 1.692 3.397 0.0010 0.0004 -0.0004
C -3.153 2.105 3.144 -0.0044 0.0002 0.0043
C -1.217 0.181 2.246 -0.0235 -0.0177 0.0183
C -2.331 -2.425 2.047 -0.0038 -0.0036 0.0062
C -0.967 -4.525 1.757 0.0005 -0.0005 0.0001
C 1.839 -4.548 1.511 -0.0001 0.0001 0.0001
Cl 3.323 -4.831 4.567 0.0000 0.0001 -0.0001
C -0.351 1.082 -0.200 0.1248 0.0644 0.0075
C 2.196 2.459 -0.206 -0.0456 -0.0221 -0.0100
C 3.175 3.447 -2.440 -0.0039 -0.0061 0.0190
C 1.837 3.194 -4.686 -0.0120 -0.0045 -0.0082
C -0.486 1.961 -4.688 0.0140 0.0086 -0.0053
C -1.462 0.977 -2.458 -0.0432 -0.0185 -0.0203
H -2.364 4.001 3.506 0.0003 0.0002 -0.0005
H 0.298 0.191 3.656 0.0021 0.0012 -0.0050
H -4.363 -2.553 2.227 -0.0005 -0.0004 -0.0002
H -1.912 -6.339 1.729 0.0000 0.0004 -0.0003
H 2.563 -2.814 0.687 0.0000 -0.0002 0.0000
H 2.501 -6.150 0.416 -0.0001 0.0002 0.0002
H 3.250 2.640 1.537 -0.0016 -0.0013 0.0011
H 4.980 4.400 -2.423 0.0005 0.0001 0.0006
H 2.598 3.952 -6.423 -0.0004 -0.0002 0.0000
H -1.539 1.766 -6.428 0.0000 -0.0003 0.0010
H -3.263 0.010 -2.468 -0.0040 -0.0006 -0.0081

N#C[C@@H]1CC[C@H](O)C1

Energy above the relaxed shape: 0.0375 hartree

17
positions, forces
N 0.091 -0.704 -6.086 0.0061 0.0089 0.0211
C 0.775 -0.280 -4.030 -0.0237 -0.0181 -0.0736
C 1.632 -0.059 -1.575 0.0265 0.0922 0.0439
C 1.215 -2.166 0.077 -0.0162 -0.0797 0.0377
C -0.107 -1.168 2.504 0.0440 0.0019 0.0433
C -1.603 1.123 1.655 0.0247 -0.0003 0.0049
O -3.595 0.113 0.358 -0.0465 -0.0113 -0.0323
C 0.288 2.320 -0.069 -0.0286 0.0098 -0.0856
H 3.626 0.535 -1.576 -0.0044 -0.0061 -0.0061
H 3.058 -3.183 0.470 -0.0262 0.0079 -0.0007
H -0.155 -3.534 -0.788 0.0172 0.0089 0.0054
H -1.271 -2.545 3.532 0.0040 0.0018 -0.0078
H 1.504 -0.559 3.933 -0.0337 -0.0074 -0.0261
H -2.268 2.336 3.161 0.0043 0.0046 0.0073
H -4.591 1.276 -0.687 0.0182 -0.0060 0.0152
H -0.647 3.556 -1.691 0.0161 -0.0196 0.0377
H 1.676 3.431 0.807 0.0182 0.0127 0.0157

C=CC/N=C(\CNC(C)=O)OC

Energy above the relaxed shape: 0.1581 hartree

26
positions, forces
C -4.485 -1.950 -2.303 -0.0471 0.0977 0.0403
C -2.187 -1.586 -3.183 -0.0378 -0.1589 -0.0286
C -0.688 0.524 -3.512 0.0797 -0.0521 -0.0097
N 1.768 -0.094 -2.448 -0.0140 -0.0663 -0.1188
C 2.737 0.616 -0.573 0.0849 0.0549 0.0617
C 1.676 2.510 1.114 0.0484 0.0342 0.0254
N 0.281 1.386 3.068 -0.0646 0.0450 -0.0196
C -2.194 1.623 3.018 -0.1185 0.0816 -0.0763
C -4.010 0.129 4.560 0.0847 -0.0091 0.0214
O -3.373 3.251 1.558 0.0552 -0.0436 0.0379
O 5.455 0.264 -0.090 -0.0748 -0.0237 -0.0035
C 6.328 -1.827 -1.601 0.1144 0.0832 0.0544
H -5.810 -3.483 -2.179 0.0128 -0.0128 -0.0067
H -5.431 -0.010 -1.493 0.0195 -0.0483 -0.0165
H -1.462 -3.556 -4.067 -0.0022 0.0487 0.0176
H -0.516 0.738 -5.465 0.0095 0.0192 -0.0302
H -1.242 1.902 -2.486 -0.0568 0.1086 0.0521
H 0.659 3.965 0.001 -0.0001 -0.0113 0.0194
H 3.245 3.308 2.216 0.0022 0.0126 -0.0181
H 0.788 -0.082 3.892 0.0409 -0.0687 0.0382
H -4.789 -1.419 3.652 -0.0162 -0.0245 -0.0246
H -5.295 1.226 5.527 -0.0271 0.0257 0.0135
H -2.615 -0.582 5.870 -0.0097 -0.0185 0.0253
H 8.239 -2.075 -0.489 -0.0294 -0.0059 -0.0299
H 5.445 -3.474 -1.555 -0.0534 -0.0645 0.0017
H 6.798 -1.071 -3.383 -0.0003 -0.0031 -0.0262

C=C(C)C(=O)CC(=O)[C@@H]1CO1

Energy above the relaxed shape: 0.0154 hartree

21
positions, forces
C 2.789 -2.889 2.697 -0.0414 0.0375 -0.0117
C 3.019 -1.713 0.416 0.0330 -0.0519 0.0184
C 4.907 -2.782 -1.487 0.0287 0.0346 0.0275
C 1.544 0.415 -0.391 -0.0137 0.0276 -0.0072
O 1.776 1.245 -2.543 -0.0042 -0.0040 0.0094
C -0.281 1.753 1.458 0.0099 -0.0072 0.0046
C -2.843 0.509 1.534 -0.0052 -0.0332 0.0034
O -3.242 -1.496 2.684 0.0040 0.0395 -0.0200
C -4.858 1.740 -0.048 -0.0338 -0.0200 0.0066
C -4.319 2.790 -2.591 -0.0161 0.0037 0.0423
O -4.734 4.380 -0.388 -0.0002 -0.0019 -0.0060
H 1.287 -2.238 3.995 0.0133 -0.0043 -0.0056
H 3.658 -4.615 3.183 0.0155 -0.0131 0.0008
H 3.991 -3.252 -3.176 -0.0117 -0.0101 -0.0253
H 6.328 -1.245 -1.958 -0.0165 -0.0177 0.0031
H 5.993 -4.365 -0.689 -0.0092 0.0046 -0.0035
H 0.462 1.639 3.388 0.0005 0.0043 -0.0058
H -0.443 3.693 0.806 -0.0001 0.0004 0.0031
H -6.806 0.913 0.312 0.0260 0.0128 -0.0041
H -2.431 2.789 -3.133 0.0283 -0.0001 -0.0178
H -5.834 2.847 -3.899 -0.0073 -0.0014 -0.0122